Enthalpies of isomers of C6H8N2O2 (calculated, gas phase, 298.15 K, ±0.009 eV)

isomer,enthalpy above the lowest of these (eV)
N#C[C@H]1C[C@@H](CN)C(=O)O1,0.037
N#C[C@H]1C[C@H](CN)C(=O)O1,0.000